**Geometry and vibrations (calculated, isolated molecules, Å, at the energy minimum)**

COC(=O)[C@@H](N)C(=O)NC[SiH3], C5H12N2O3Si

23
COC(=O)[C@@H](N)C(=O)NC[SiH3]
C -3.6443 0.3287 1.5755
O -2.4849 1.0227 1.0955
C -1.3294 0.4419 1.4013
O -1.2108 -0.5231 2.1148
C -0.1443 1.1341 0.7497
N 1.0533 1.0876 1.5730
C 0.0746 0.4635 -0.6176
O -0.8663 0.1106 -1.3086
N 1.3684 0.3463 -0.9645
C 1.7686 -0.2786 -2.2140
Si 2.3919 -2.0352 -1.9404
H -4.4922 0.9056 1.2269
H -3.6303 0.2762 2.6606
H -3.6667 -0.6766 1.1644
H -0.4117 2.1690 0.5402
H 1.0324 1.8278 2.2602
H 1.0512 0.2127 2.0870
H 2.0400 0.6163 -0.2625
H 0.8885 -0.2963 -2.8564
H 2.5237 0.3362 -2.7055
H 2.7907 -2.6374 -3.2282
H 3.5653 -1.9918 -1.0432
H 1.3323 -2.8401 -1.3079

Harmonic vibrations (cm^-1): 10, 39, 54, 67, 99, 131, 151, 205, 217, 253, 263, 284, 333, 349, 380, 491, 528, 548, 609, 657, 686, 745, 763, 800, 876, 900, 938, 946, 959, 967, 978, 1028, 1098, 1133, 1184, 1207, 1221, 1234, 1246, 1273, 1299, 1338, 1419, 1451, 1481, 1497, 1506, 1561, 1669, 1742, 1790, 2245, 2252, 2272, 3050, 3069, 3096, 3112, 3154, 3186, 3490, 3586, 3587
Zero-point energy: 112.5 kcal/mol
Entropy at 298.15 K (vibrations below 60 cm^-1 counted as 60): 488.5 J/(mol K)
Rotational constants (GHz): 1.812, 0.451, 0.430

CSCN(C)C(=O)CN, C5H12N2OS

21
CSCN(C)C(=O)CN
C 0.5561 -1.5365 -2.2023
S -0.5474 -0.2248 -2.7564
C -0.0725 1.0635 -1.5760
N -0.4241 0.7764 -0.2056
C -1.8397 0.7169 0.1053
C 0.5571 0.3693 0.6520
O 1.7314 0.3115 0.3217
C 0.1317 0.0079 2.0766
N 1.2174 -0.4445 2.9181
H 0.3250 -1.8340 -1.1820
H 1.5928 -1.2163 -2.2609
H 0.3940 -2.3833 -2.8645
H -0.5948 1.9618 -1.9044
H 0.9999 1.2226 -1.6206
H -2.2844 -0.2257 -0.2160
H -2.3452 1.5248 -0.4214
H -2.0073 0.8521 1.1679
H -0.6377 -0.7645 2.0410
H -0.3318 0.8841 2.5339
H 1.6086 -1.2912 2.5256
H 1.9709 0.2300 2.8679

Harmonic vibrations (cm^-1): 26, 52, 64, 87, 99, 161, 175, 201, 215, 258, 336, 364, 411, 526, 573, 620, 709, 758, 795, 880, 931, 950, 977, 982, 1035, 1121, 1149, 1170, 1186, 1227, 1297, 1334, 1362, 1369, 1406, 1447, 1455, 1472, 1477, 1478, 1485, 1504, 1535, 1683, 1722, 3041, 3044, 3050, 3067, 3089, 3106, 3139, 3153, 3157, 3166, 3506, 3577
Zero-point energy: 111.7 kcal/mol
Entropy at 298.15 K (vibrations below 60 cm^-1 counted as 60): 454.3 J/(mol K)
Rotational constants (GHz): 2.389, 0.810, 0.704

CC(=O)CNC(=O)NCc1ccccc1, C11H14N2O2

29
CC(=O)CNC(=O)NCc1ccccc1
C 4.5999 -2.6609 -1.1833
C 3.2348 -2.5770 -0.5617
O 2.6111 -3.5577 -0.2180
C 2.6668 -1.1874 -0.3862
N 1.3175 -1.2657 0.0975
C 0.7918 -0.1836 0.7547
O 1.3594 0.8969 0.7897
N -0.4133 -0.4277 1.3694
C -1.1994 0.6944 1.8617
C -2.0953 1.3023 0.8122
C -3.4679 1.0681 0.8303
C -4.2928 1.5992 -0.1577
C -3.7463 2.3721 -1.1743
C -2.3750 2.6140 -1.1975
C -1.5531 2.0842 -0.2112
H 4.5420 -2.3429 -2.2246
H 4.9658 -3.6812 -1.1349
H 5.2902 -1.9872 -0.6768
H 3.3080 -0.6309 0.3037
H 2.7230 -0.6606 -1.3421
H 1.0294 -2.1954 0.3632
H -0.9391 -1.2057 1.0071
H -1.7981 0.3451 2.7021
H -0.4887 1.4296 2.2310
H -3.8963 0.4704 1.6256
H -5.3570 1.4118 -0.1304
H -4.3834 2.7879 -1.9421
H -1.9472 3.2202 -1.9837
H -0.4870 2.2676 -0.2236

Harmonic vibrations (cm^-1): 17, 21, 37, 53, 66, 94, 112, 149, 183, 226, 279, 296, 327, 389, 411, 450, 473, 483, 532, 555, 603, 625, 630, 714, 727, 768, 777, 830, 847, 866, 867, 938, 947, 982, 994, 1011, 1018, 1050, 1052, 1092, 1102, 1114, 1173, 1200, 1201, 1213, 1239, 1248, 1261, 1281, 1337, 1363, 1376, 1393, 1408, 1474, 1482, 1486, 1489, 1490, 1516, 1532, 1563, 1632, 1654, 1746, 1778, 3028, 3049, 3058, 3069, 3120, 3133, 3166, 3168, 3180, 3189, 3197, 3206, 3582, 3613
Zero-point energy: 150.1 kcal/mol
Entropy at 298.15 K (vibrations below 60 cm^-1 counted as 60): 520.3 J/(mol K)
Rotational constants (GHz): 1.507, 0.225, 0.219

CC(=O)O[C@@H]1CO[C@H](C2CC2)C1, C9H14O3

26
CC(=O)O[C@@H]1CO[C@H](C2CC2)C1
C 1.8183 -2.0695 -2.3599
C 0.8094 -0.9642 -2.4496
O 0.6170 -0.2692 -3.4150
O 0.1206 -0.8470 -1.2991
C -0.8889 0.1810 -1.2870
C -0.2568 1.5420 -1.0662
O 0.0151 1.5870 0.3209
C -1.1053 1.0054 0.9852
C -0.6579 0.3831 2.2783
C 0.6051 -0.4245 2.3133
C 0.5408 0.9125 3.0054
C -1.7097 -0.0053 -0.0168
H 1.3000 -3.0246 -2.2969
H 2.4153 -1.9564 -1.4584
H 2.4497 -2.0524 -3.2407
H -1.4605 0.1206 -2.2091
H 0.6707 1.6845 -1.6116
H -0.9704 2.3242 -1.3528
H -1.8325 1.7988 1.1942
H -1.4782 0.0281 2.8887
H 0.6207 -1.3147 2.9233
H 1.1741 -0.4733 1.3971
H 0.5118 0.9258 4.0839
H 1.0734 1.7265 2.5394
H -1.6230 -1.0282 0.3426
H -2.7588 0.2098 -0.2093

Harmonic vibrations (cm^-1): 19, 43, 73, 78, 104, 165, 200, 224, 256, 320, 390, 433, 454, 564, 610, 628, 681, 766, 788, 801, 830, 858, 899, 923, 944, 955, 995, 1002, 1041, 1051, 1058, 1073, 1081, 1087, 1112, 1129, 1136, 1163, 1205, 1210, 1236, 1259, 1280, 1292, 1322, 1347, 1375, 1390, 1400, 1416, 1429, 1465, 1481, 1485, 1488, 1511, 1518, 1794, 2990, 2996, 3066, 3078, 3121, 3135, 3141, 3147, 3147, 3153, 3161, 3182, 3238, 3252
Zero-point energy: 139.6 kcal/mol
Entropy at 298.15 K (vibrations below 60 cm^-1 counted as 60): 456.2 J/(mol K)
Rotational constants (GHz): 1.735, 0.593, 0.519